Electron affinities of radicals (calculated, gas phase, 298.15 K, machine-learned potential, ±3 kJ/mol):

{"radical": "CC(C)N(C(=O)C[N]N)C1CNC(N)C(F)(S(C)(=O)=O)C1", "anion": "CC(C)N(C(=O)C[N-]N)C1CNC(N)C(F)(S(C)(=O)=O)C1", "electron_affinity_kj_per_mol": 80.8}
{"radical": "CC(C)N(C(=O)CN[NH])C1CNC(N)C(F)(S(C)(=O)=O)C1", "anion": "CC(C)N(C(=O)CN[NH-])C1CNC(N)C(F)(S(C)(=O)=O)C1", "electron_affinity_kj_per_mol": 91.2}
{"radical": "CC(C)N([O])c1cc(Br)c[nH]1", "anion": "CC(C)N([O-])c1cc(Br)c[nH]1", "electron_affinity_kj_per_mol": 123.8}
{"radical": "CC(C)N(C(=O)[CH]NN)C1CNC(N)C(F)(S(C)(=O)=O)C1", "anion": "CC(C)N(C(=O)[CH-]NN)C1CNC(N)C(F)(S(C)(=O)=O)C1", "electron_affinity_kj_per_mol": 146.4}
{"radical": "CC(C)N(C(=O)CNN)C1C[N]C(N)C(F)(S(C)(=O)=O)C1", "anion": "CC(C)N(C(=O)CNN)C1C[N-]C(N)C(F)(S(C)(=O)=O)C1", "electron_affinity_kj_per_mol": 190.8}
{"radical": "CC(C)N(C(=O)CNN)C1CNC([NH])C(F)(S(C)(=O)=O)C1", "anion": "CC(C)N(C(=O)CNN)C1CNC([NH-])C(F)(S(C)(=O)=O)C1", "electron_affinity_kj_per_mol": 196.0}
{"radical": "CC(C)N(O)C1=CC(Br)=C[N]1", "anion": "CC(C)N(O)c1cc(Br)c[n-]1", "electron_affinity_kj_per_mol": 218.1}
{"radical": "CC(C)N(C(=O)[N]c1c[nH]cc1[Si](C)(C)C)c1cccnc1", "anion": "CC(C)N(C(=O)[N-]c1c[nH]cc1[Si](C)(C)C)c1cccnc1", "electron_affinity_kj_per_mol": 225.3}
{"radical": "CC(C)N(C(=O)NC1=C[N]C=C1[Si](C)(C)C)c1cccnc1", "anion": "CC(C)N(C(=O)Nc1c[n-]cc1[Si](C)(C)C)c1cccnc1", "electron_affinity_kj_per_mol": 233.7}
{"radical": "[CH2]S(=O)(=O)C1(F)CC(N(C(=O)CNN)C(C)C)CNC1N", "anion": "[CH2-]S(=O)(=O)C1(F)CC(N(C(=O)CNN)C(C)C)CNC1N", "electron_affinity_kj_per_mol": 262.8}
{"radical": "CC(C)N1CC2CCCSC2CC1B([O])O", "anion": "CC(C)N1CC2CCCSC2CC1B([O-])O", "electron_affinity_kj_per_mol": 270.5}
{"radical": "CC(C)CC1=NC=N[N]1", "anion": "CC(C)Cc1ncn[n-]1", "electron_affinity_kj_per_mol": 316.8}
{"radical": "CC(C)N(C(=O)C1=NC=C[N]1)c1ccncn1", "anion": "CC(C)N(C(=O)c1ncc[n-]1)c1ccncn1", "electron_affinity_kj_per_mol": 333.5}